# Computed electron affinities of radicals (gas phase, 298.15 K, from a machine-learned potential, ±1.8 kJ/mol)

radical,anion,electron affinity (kJ/mol)
OC([S])C1CCC1,OC([S-])C1CCC1,241
OC([S])C1CC1,OC([S-])C1CC1,242
OC([S])C1CO1,OC([S-])C1CO1,260
OC(O)[S],OC(O)[S-],271
OC([S])CCl,OC([S-])CCl,277
OC(F)[S],OC(F)[S-],280
OC([S])Oc1ccccc1,OC([S-])Oc1ccccc1,285
OC([S])C(F)F,OC([S-])C(F)F,285
OC([S])C(F)(F)F,OC([S-])C(F)(F)F,294
O=[N+]([O-])c1ccc(C(O)[S])cc1,O=[N+]([O-])c1ccc(C(O)[S-])cc1,300
[O]C(S)C(F)(F)F,[O-]C(S)C(F)(F)F,314
[O]C(F)S,[O-]C(F)S,317